One bond to hydrogen stretched or pressed: computed positions (Å) and forces (meV/Å, ±9); atoms in the order of the SMILES, hydrogens last

| molecule | bond | relaxed length (Å) | length (Å) | force on H, away from its neighbour (meV/Å) | energy above the relaxed shape (meV) |
| --- | --- | --- | --- | --- | --- |
| C=C[C@H](SC)S/C=C/S | C5–H14 | 1.086 | 1.196 | -2665 | 161 |
| CN(CP(C)C)C(=O)CC#N | C6–H21 | 1.089 | 1.415 | -4506 | 993 |

## C=C[C@H](SC)S/C=C/S

atom x y z Fx Fy Fz
C1 2.286 0.910 0.391 11 -46 24
C2 1.126 1.533 0.197 -40 16 -6
C3 -0.210 1.074 0.691 14 7 -24
S4 -0.063 -0.231 1.934 -84 -21 -14
C5 -1.790 -0.361 2.416 -1318 -650 -1922
S6 -1.283 0.638 -0.732 9 -7 -5
C7 -0.388 -0.711 -1.395 9 1 -1
C8 -0.108 -0.781 -2.700 -2 11 9
S9 0.638 -2.125 -3.533 3 -2 -12
H10 2.361 -0.001 0.970 -4 20 -8
H11 3.197 1.306 -0.029 17 10 -11
H12 1.090 2.434 -0.404 0 -6 5
H13 -0.744 1.912 1.143 -5 12 6
H14 -2.468 -0.667 1.480 1486 696 2100
H15 -1.839 -1.140 3.173 -47 -30 -62
H16 -2.144 0.575 2.844 -45 -9 -78
H17 -0.134 -1.509 -0.706 -2 7 -7
H18 -0.353 0.040 -3.361 1 -6 0
H19 0.760 -2.922 -2.465 -1 0 9

## CN(CP(C)C)C(=O)CC#N

atom x y z Fx Fy Fz
C1 1.142 -1.538 -0.859 -27 -8 -6
N2 0.503 -0.254 -0.635 4 -1 11
C3 0.645 0.302 0.702 -8 18 -3
P4 -0.570 -0.442 1.893 217 -155 26
C5 -2.049 0.550 1.456 11 84 77
C6 -0.020 0.467 3.389 3200 -1410 1124
C7 -0.119 0.488 -1.580 -14 27 -20
O8 -0.648 1.564 -1.350 15 -38 -1
C9 -0.158 -0.074 -3.005 11 16 21
C10 1.174 -0.266 -3.574 18 -1 -5
N11 2.240 -0.419 -3.994 -13 1 2
H12 2.217 -1.423 -1.002 10 -4 2
H13 0.958 -2.167 0.011 1 8 -3
H14 0.729 -2.041 -1.727 3 5 6
H15 0.512 1.381 0.643 4 -9 -3
H16 1.654 0.086 1.059 0 -4 17
H17 -2.387 0.283 0.457 21 -16 -10
H18 -1.840 1.620 1.473 -19 2 -9
H19 -2.849 0.322 2.159 -6 -1 1
H20 0.087 1.537 3.200 273 -54 84
H21 1.215 -0.050 3.847 -3931 1670 -1438
H22 -0.756 0.326 4.180 246 -120 136
H23 -0.704 0.652 -3.599 -9 6 -4
H24 -0.696 -1.021 -3.035 -6 -13 -3